One bond to hydrogen stretched or pressed: calculated positions (pm) and forces (nN, ±0.014); atoms in the order of the SMILES, hydrogens last

molecule	bond	relaxed length (pm)	length (pm)	force on H, away from its neighbour (nN)	energy above the relaxed shape (zJ)
C=C[C@@H](Br)OC/C=C/[Si](C)(C)C	C6–H17	109.2	142.0	-7.022	156

C=C[C@@H](Br)OC/C=C/[Si](C)(C)C

C1: at (4.4, -32.0, 446.2); force (-0.009, 0.025, -0.014)
C2: at (-95.7, 41.3, 398.1); force (-0.026, 0.031, -0.027)
C3: at (-134.1, 38.6, 255.0); force (-0.009, -0.264, 0.083)
Br4: at (-311.1, -57.2, 241.7); force (0.035, -0.027, 0.118)
O5: at (-144.8, 166.5, 207.5); force (-0.438, 0.008, -0.836)
C6: at (-164.9, 176.6, 66.0); force (-4.722, -2.510, -0.883)
C7: at (-50.6, 119.4, -11.9); force (-0.566, -0.428, -0.160)
C8: at (-63.0, 19.6, -100.4); force (0.114, 0.039, -0.003)
Si9: at (77.8, -50.6, -200.9); force (0.008, 0.008, -0.031)
C10: at (42.9, -21.6, -382.1); force (0.030, 0.006, -0.006)
C11: at (89.4, -234.1, -168.3); force (-0.013, -0.008, -0.008)
C12: at (236.6, 34.0, -151.4); force (0.010, 0.030, 0.021)
H13: at (61.5, -97.7, 382.0); force (0.007, -0.015, -0.009)
H14: at (31.2, -28.4, 550.7); force (0.003, -0.012, 0.019)
H15: at (-153.9, 107.3, 461.1); force (0.011, -0.012, -0.005)
H16: at (-69.7, -24.9, 194.4); force (-0.015, 0.035, -0.003)
H17: at (-286.5, 112.2, 31.1); force (6.021, 3.199, 1.679)
H18: at (-174.7, 283.5, 48.1); force (-0.403, -0.167, -0.046)
H19: at (46.5, 164.2, 7.6); force (-0.039, 0.059, 0.069)
H20: at (-163.2, -21.3, -113.4); force (0.009, 0.031, 0.038)
H21: at (34.5, 84.9, -403.9); force (-0.003, -0.010, 0.005)
H22: at (122.8, -62.4, -444.1); force (-0.006, -0.004, 0.004)
H23: at (-50.3, -69.4, -412.3); force (-0.013, 0.002, -0.001)
H24: at (169.4, -279.2, -227.3); force (-0.003, 0.004, -0.002)
H25: at (-3.7, -284.5, -194.5); force (0.004, 0.003, 0.003)
H26: at (109.8, -254.4, -63.1); force (0.005, 0.001, 0.018)
H27: at (258.2, 19.7, -45.4); force (-0.001, -0.008, -0.017)
H28: at (232.5, 141.3, -170.6); force (0.003, -0.017, -0.006)
H29: at (320.4, -6.6, -208.1); force (0.004, 0.001, -0.002)